# Reaction energies, computed (gas phase, 298.15 K, machine-learned potential, ±0.6 kcal/mol)

reaction	type	heat of reaction (kcal/mol)
CC(=O)C(=O)C(C)(C)C + CO → COC(O)(C(C)=O)C(C)(C)C	addition of methanol to the carbonyl group	-11.9
CC(=O)C(=O)C(C)(C)C + NO → CC(=NO)C(=O)C(C)(C)C + O	oxime formation	-13.5
CC(=O)C(=O)C(C)(C)C + ClCl → CC(C)(C)C(=O)C(=O)CCl + Cl	chlorination of a saturated carbon	-24.3
CC(=O)C(=O)C(C)(C)C + O → CC(=O)C(O)(O)C(C)(C)C	hydration of the carbonyl group	-7.9
CC(=O)C(=O)C1CO1 + NO → CC(=O)C(=NO)C1CO1 + O	oxime formation	-12.5
CC(=O)C(=O)C1CO1 + O → CC(=O)C(O)(O)C1CO1	hydration of the carbonyl group	-11.1
CC(=O)C(=O)C1CO1 + NO → CC(=NO)C(=O)C1CO1 + O	oxime formation	-15.4
CC(=O)C(=O)C1CO1 + O → CC(=O)C(=O)C(O)CO	opening of the epoxide with water	-26.7